Reaction enthalpies from bond strengths (calculated, gas phase, 298.15 K, bond dissociation enthalpies in kJ/mol, ±3 kJ/mol)

COC(=O)c1ccc2nc(S)[nH]c2c1 + S -> Sc1ccc2nc(S)[nH]c2c1 + COC=O; broken C-C in COC(=O)c1ccc2nc(S)[nH]c2c1 457.0, S-H in S 380.5; formed C-S in Sc1ccc2nc(S)[nH]c2c1 367.0, C-H in COC=O 415.9; ΔH 837.5 - 782.9 = 54.6 kJ/mol

COC(=O)c1nc2ccc(C(C)(C)C)cc2[nH]1 + Br -> CC(C)(C)c1ccc2nc(Br)[nH]c2c1 + COC=O; broken C-C in COC(=O)c1nc2ccc(C(C)(C)C)cc2[nH]1 462.1, Br-H in Br 364.7; formed C-Br in CC(C)(C)c1ccc2nc(Br)[nH]c2c1 349.4, C-H in COC=O 415.9; ΔH 826.8 - 765.3 = 61.5 kJ/mol

COC(=O)c1nc2ccc(C(C)C)cc2[nH]1 + CCl -> C + COC(=O)c1nc2ccc(C(C)CCl)cc2[nH]1; broken H-C in COC(=O)c1nc2ccc(C(C)C)cc2[nH]1 424.9, C-Cl in CCl 349.7; formed H-C in C 438.0, C-Cl in COC(=O)c1nc2ccc(C(C)CCl)cc2[nH]1 356.1; ΔH 774.6 - 794.1 = -19.5 kJ/mol